Enthalpies of isomers (calculated, isolated molecules, 298.15 K):

**C7H7NO3 (±0.2 kcal/mol)**

| isomer | relative enthalpy (kcal/mol) |
| --- | --- |
| C#C[C@H](/C=C\[N+](=O)[O-])OC=C | 2.1 |
| C#C[C@H](/C=C/[N+](=O)[O-])OC=C | 0.0 |

**C8H12O2 (±0.2 kcal/mol)**

| isomer | relative enthalpy (kcal/mol) |
| --- | --- |
| O[C@H](/C=C\C1CC1)[C@H]1CO1 | 3.2 |
| O[C@H](/C=C/C1CC1)[C@H]1CO1 | 1.8 |
| O[C@H](/C=C\C1CC1)[C@@H]1CO1 | 1.0 |
| O[C@H](/C=C/C1CC1)[C@@H]1CO1 | 0.0 |

**C11H11F3S (±0.2 kcal/mol)**

| isomer | relative enthalpy (kcal/mol) |
| --- | --- |
| FC(F)(F)[C@H]1C=CCC[C@H]1c1cccs1 | 1.9 |
| FC(F)(F)[C@H]1C=CCC[C@@H]1c1cccs1 | 0.0 |

**C14H17N3O (±0.8 kcal/mol)**

| isomer | relative enthalpy (kcal/mol) |
| --- | --- |
| N#Cc1cnc2c(c1OC[C@H]1CCN1)CCCC2 | 28.9 |
| CC(C)Oc1ccccc1CNc1cccnn1 | 23.7 |
| CCOc1ccc(CCCc2cccnn2)cn1 | 23.5 |
| COc1cccc2c1CCN(Cc1ccn[nH]1)C2 | 21.1 |
| CC[C@H]1CNC[C@H]1Oc1cccc2nccnc12 | 13.7 |
| CCOc1cccc(NCCc2ccncn2)c1 | 8.5 |
| Cc1ccc(NCOCc2cccnc2)cc1N | 5.6 |
| CCOc1ncccc1CCCc1ccncn1 | 0.0 |

**C12H26N3O3P (±0.3 kcal/mol)**

| isomer | relative enthalpy (kcal/mol) |
| --- | --- |
| CO[C@H]1[C@H](NO)[C@H]2NCC[C@@H]2N[C@@H]1O[C@H](C)P(C)C | 3.6 |
| CO[C@H]1[C@H](NO)[C@H]2NCC[C@H]2N[C@@H]1O[C@@H](C)P(C)C | 2.2 |
| CO[C@H]1[C@H](NO)[C@H]2NCC[C@@H]2N[C@H]1O[C@H](C)P(C)C | 2.1 |
| CO[C@H]1[C@H](NO)[C@@H]2NCC[C@@H]2N[C@H]1O[C@@H](C)P(C)C | 0.0 |

**C10H11F (±0.2 kcal/mol)**

| isomer | relative enthalpy (kcal/mol) |
| --- | --- |
| C/C(=C/F)c1ccc(C)cc1 | 0.8 |
| C/C(=C\F)c1ccc(C)cc1 | 0.0 |

**C8H13NO4 (±0.2 kcal/mol)**

| isomer | relative enthalpy (kcal/mol) |
| --- | --- |
| COC(=O)[C@H]1C[C@@H](N(C)C)C(=O)O1 | 1.2 |
| COC(=O)[C@H]1C[C@H](N(C)C)C(=O)O1 | 0.0 |

**C11H21N (±0.2 kcal/mol)**

| isomer | relative enthalpy (kcal/mol) |
| --- | --- |
| CN(C)[C@H]1CCC[C@@H](C2CC2)C1 | 0.0 |
| CN(C)[C@H]1CCC[C@H](C2CC2)C1 | 0.0 |